## Tautomers (computed, gas phase, 298.15 K, machine-learned potential, ±2 kJ/mol)

tautomer A: tautomer B, ΔH (A to B) (kJ/mol), ΔG (A to B) (kJ/mol)
- CC(=O)Nc1c[nH]c(S)n1: C=C(O)Nc1c[nH]c(S)n1, 109.6, 110.8
- CC(=O)Nc1c[nH]c(S)n1: CC(=O)Nc1c[nH]c(=S)[nH]1, -6.0, -1.6
- CC(=O)Nc1c[nH]c(S)n1: CC(O)=Nc1cnc(S)[nH]1, 54.1, 58.2
- CC(=O)Nc1c[nH]c(S)n1: C=C(O)Nc1cnc(S)[nH]1, 120.2, 122.2
- CC(=O)Nc1nc(C(=O)O)c[nH]1: CC(=O)N=c1[nH]cc(C(=O)O)[nH]1, 23.3, 23.5
- CC(=O)Nc1nc(C(=O)O)c[nH]1: C=C(O)N=C1N=CC(C(=O)O)N1, 188.0, 190.1
- CC(=O)Nc1nc(C(=O)O)c[nH]1: CC(O)=Nc1ncc(C(=O)O)[nH]1, 13.6, 16.2
- CC(=O)Nc1nc(C(=O)O)c[nH]1: CC(=O)N=C1N=CC(C(=O)O)N1, 108.9, 108.5
- CC(=O)Nc1nc(C=O)c[nH]1: C=C(O)Nc1ncc(C=O)[nH]1, 98.4, 100.4
- CC(=O)Nc1nc(C=O)c[nH]1: CC(=O)N=C1N=CC(C=O)N1, 108.6, 107.5
- CC(=O)Nc1nc(C=O)c[nH]1: CC(=O)Nc1ncc(C=O)[nH]1, -6.7, -6.5
- CC(=O)Nc1nc(C=O)c[nH]1: C=C(O)N=C1N=CC(C=O)N1, 192.6, 193.8
- CC(=O)Nc1nc(Cc2ccccc2)c[nH]1: C=C(O)Nc1nc(Cc2ccccc2)c[nH]1, 113.8, 115.6
- CC(=O)Nc1nc(Cc2ccccc2)c[nH]1: C=C(O)N=c1[nH]cc(Cc2ccccc2)[nH]1, 137.5, 139.0
- CC(=O)Nc1nc(Cc2ccccc2)c[nH]1: CC(=O)Nc1ncc(Cc2ccccc2)[nH]1, 3.3, 3.6
- CC(=O)Nc1nc(Cc2ccccc2)c[nH]1: CC(O)=Nc1nc(Cc2ccccc2)c[nH]1, 16.3, 20.0
- CC(=O)Nc1nc(F)c[nH]1: CC(=O)N=c1[nH]cc(F)[nH]1, 46.7, 46.8
- CC(=O)Nc1nc(F)c[nH]1: C=C(O)Nc1nc(F)c[nH]1, 115.8, 115.2
- CC(=O)Nc1nc(F)c[nH]1: CC(O)=Nc1ncc(F)[nH]1, 37.2, 40.2
- CC(=O)Nc1nc(F)c[nH]1: C=C(O)Nc1ncc(F)[nH]1, 134.8, 135.5
- CC(=O)Nc1nc(OC(C)=O)c[nH]1: C=C(O)Nc1nc(OC(=C)O)c[nH]1, 219.7, 224.1
- CC(=O)Nc1nc(OC(C)=O)c[nH]1: C=C(O)Oc1c[nH]c(N=C(C)O)n1, 126.9, 131.1
- CC(=O)Nc1nc(OC(C)=O)c[nH]1: C=C(O)Nc1ncc(OC(=C)O)[nH]1, 242.5, 245.5
- CC(=O)Nc1nc(OC(C)=O)c[nH]1: CC(=O)N=c1[nH]cc(OC(C)=O)[nH]1, 36.2, 36.5